# Calculated bond dissociation enthalpy by substituent (isolated molecules, 298.15 K, ±0.6 kcal/mol)

{"substituent": "tert-butyl", "molecule": "COC(=O)c1cccc2ccc(C(C)(C)C)cc12", "product": "COC(=O)c1c[c]cc2ccc(C(C)(C)C)cc12 + [H]", "bond_dissociation_enthalpy_kcal_per_mol": 113.1}
{"substituent": "methyl", "molecule": "COC(=O)c1cccc2ccc(C)cc12", "product": "COC(=O)c1c[c]cc2ccc(C)cc12 + [H]", "bond_dissociation_enthalpy_kcal_per_mol": 113.2}
{"substituent": "cyclopropyl", "molecule": "COC(=O)c1cccc2ccc(C3CC3)cc12", "product": "COC(=O)c1c[c]cc2ccc(C3CC3)cc12 + [H]", "bond_dissociation_enthalpy_kcal_per_mol": 113.2}
{"substituent": "formyl", "molecule": "COC(=O)c1cccc2ccc(C=O)cc12", "product": "COC(=O)c1c[c]cc2ccc(C=O)cc12 + [H]", "bond_dissociation_enthalpy_kcal_per_mol": 113.2}
{"substituent": "trifluoromethyl", "molecule": "COC(=O)c1cccc2ccc(C(F)(F)F)cc12", "product": "COC(=O)c1c[c]cc2ccc(C(F)(F)F)cc12 + [H]", "bond_dissociation_enthalpy_kcal_per_mol": 113.3}
{"substituent": "methylthio", "molecule": "COC(=O)c1cccc2ccc(SC)cc12", "product": "COC(=O)c1c[c]cc2ccc(SC)cc12 + [H]", "bond_dissociation_enthalpy_kcal_per_mol": 113.3}
{"substituent": "acetamido", "molecule": "COC(=O)c1cccc2ccc(NC(C)=O)cc12", "product": "COC(=O)c1c[c]cc2ccc(NC(C)=O)cc12 + [H]", "bond_dissociation_enthalpy_kcal_per_mol": 113.3}
{"substituent": "chloro", "molecule": "COC(=O)c1cccc2ccc(Cl)cc12", "product": "COC(=O)c1c[c]cc2ccc(Cl)cc12 + [H]", "bond_dissociation_enthalpy_kcal_per_mol": 113.3}